Computed electron affinities of radicals (gas phase, 298.15 K, from a machine-learned potential, ±0.6 kcal/mol):

radical: anion; electron affinity (kcal/mol)
C[Si](C)(C)C([O])CCCO: C[Si](C)(C)C([O-])CCCO; 55.6
[CH2]C(=O)c1cccc(C(=O)CC(=O)OC)c1: [CH2-]C(=O)c1cccc(C(=O)CC(=O)OC)c1; 55.7
COC(=O)[CH]C(=O)c1cccc(C(C)=O)c1: COC(=O)[CH-]C(=O)c1cccc(C(C)=O)c1; 73.3